A molecule relaxed and distorted, calculated positions (Å). Atoms in the order of the SMILES, hydrogens last

## C=C[C@@H](S/C=C/S)C(N)=O

Relaxed:
atom,x (Å),y (Å),z (Å)
C1,1.032,2.799,1.690
C2,0.916,1.485,1.516
C3,0.110,0.875,0.409
S4,1.262,-0.009,-0.698
C5,0.106,-0.707,-1.817
C6,0.148,-2.003,-2.144
S7,-0.841,-2.814,-3.336
C8,-0.984,-0.039,0.957
N9,-0.552,-1.197,1.524
O10,-2.148,0.303,0.929
H11,1.613,3.204,2.505
H12,0.544,3.499,1.024
H13,1.407,0.796,2.193
H14,-0.397,1.654,-0.157
H15,-0.604,-0.028,-2.277
H16,0.858,-2.666,-1.667
H17,-1.563,-1.745,-3.690
H18,-1.260,-1.858,1.786
H19,0.350,-1.551,1.256

10.080 eV higher:
atom,x (Å),y (Å),z (Å)
C1,1.046,2.934,1.744
C2,0.715,1.683,1.508
C3,0.098,0.984,0.468
S4,1.338,-0.098,-0.732
C5,-0.010,-0.545,-1.806
C6,0.097,-2.209,-2.059
S7,-0.862,-2.847,-3.472
C8,-0.874,-0.007,0.916
N9,-0.541,-1.089,1.580
O10,-2.219,0.155,0.940
H11,1.672,3.181,2.602
H12,0.478,3.512,1.180
H13,1.510,0.648,2.082
H14,-0.397,1.593,-0.174
H15,-0.424,-0.193,-2.298
H16,0.935,-2.721,-1.613
H17,-1.476,-1.702,-3.532
H18,-1.195,-1.838,1.737
H19,0.377,-1.482,1.255